**Enthalpies of isomers (computed, isolated molecules, 298.15 K, ±0.5 kcal/mol)**

**C7H10N2OSi**

isomer	enthalpy above the lowest of these (kcal/mol)
CC(=O)Nc1ncccc1[SiH3]	0.0
CC(=O)Cc1ccnc([SiH3])n1	19.3

**C9H13FO**

isomer	enthalpy above the lowest of these (kcal/mol)
C=CC/C=C/CO[C@H](F)C=C	35.6
O=C1[C@H](F)CC[C@H]1C1CCC1	7.8
C=CC[C@H]1CC[C@H](CF)C1=O	0.0

**C8H8O4S**

isomer	enthalpy above the lowest of these (kcal/mol)
O=C(O)CC(=O)[C@H](O)c1cccs1	0.0
CS(=O)(=O)CC(=C=O)c1ccco1	46.5